## Reaction energies, computed (gas phase, 298.15 K, machine-learned potential, ±0.6 kcal/mol)

reaction: type; reaction enthalpy (kcal/mol)
CC(Br)=[N+]=[N-] + water (O) ⇌ CC(O)Br + nitrogen (N#N): exchange of diazo nitrogen for water; -68.3
CC(Br)=[N+]=[N-] + chlorine (ClCl) ⇌ [N-]=[N+]=C(Br)CCl + hydrogen chloride (Cl): chlorination of a saturated carbon; -27.1
O=C=C(CO)CCC(=O)O + methane (C) ⇌ ethanol (CCO) + O=C=CCCC(=O)O: exchange of groups with methane; 4.9
O=C=C(CO)CCC(=O)O + chlorine (ClCl) ⇌ O=C=C(CO)C(Cl)CC(=O)O + hydrogen chloride (Cl): chlorination of a saturated carbon; -28.7
CCC1CC(Cl)CCN1 + chlorine (ClCl) ⇌ CC(Cl)C1CC(Cl)CCN1 + hydrogen chloride (Cl): chlorination of a saturated carbon; -31.1
CCC1CC(Cl)CCN1 ⇌ CCC1C=CCCN1 + hydrogen chloride (Cl): loss of hydrogen chloride; 17.4
FC(F)(F)COCBr + hydrogen chloride (Cl) ⇌ FC(F)(F)COCCl + hydrogen bromide (Br): exchange of bromine for chlorine; 1.5
FC(F)(F)COCBr + chlorine (ClCl) ⇌ FC(F)(F)C(Cl)OCBr + hydrogen chloride (Cl): chlorination of a saturated carbon; -27.8
CC(O)C(O)OC(F)(F)F + methane (C) ⇌ CC(O)OC(F)(F)F + ethanol (CCO): exchange of groups with methane; 7.0
CC(O)C(O)OC(F)(F)F ⇌ CC(O)C(=O)OC(F)(F)F + hydrogen ([H][H]): loss of hydrogen from the alcohol; 12.3
O=C(O)CC(CO)CO + chlorine (ClCl) ⇌ O=C(O)CC(CO)C(O)Cl + hydrogen chloride (Cl): chlorination of a saturated carbon; -33.5
O=C(O)CC(CO)CO + methane (C) ⇌ propionic acid (CCC(=O)O) + OCCCO: exchange of groups with methane; 5.4
CC(C)CSCC1CC1 + hydrogen ([H][H]) ⇌ CCCCSCC(C)C: opening of the three-membered ring with hydrogen; -35.1
CC(C)CSCC1CC1 + hydrogen peroxide (OO) ⇌ CC(C)CS(=O)CC1CC1 + water (O): oxidation of the sulfur atom with hydrogen peroxide; -52.3